Calculated tautomers (gas phase, 298.15 K, ±0.014 eV)

tautomer A	tautomer B	ΔH (A to B) (eV)	ΔG (A to B) (eV)	B at equilibrium (%)
CC(=O)OCC(O)C(O)C#N	C=C(O)OCC(O)C(O)C#N	1.278	1.212	<1
CC(=O)OCC(O)CO	C=C(O)OCC(O)CO	1.237	1.197	<1
CC(O)C(O)C=O	CC(=O)C(O)CO	-0.195	-0.204	>99
CC(O)C(O)C=O	CC(O)C(=O)CO	-0.095	-0.113	99
CC(O)C(O)C=O	C=C(O)C(O)CO	0.383	0.403	<1
CC(O)C(O)C=O	CC(O)C(O)=CO	0.277	0.266	<1
CC(O)C(O)[N+](=O)[O-]	CC(O)C(O)=[N+]([O-])O	0.536	0.495	<1